Acidities (computed, isolated molecules, 298.15 K, machine-learned potential, ±0.5 kcal/mol):

**C=CC1CCN(C(N)=O)CC1**

ion formed               atom  deprotonation enthalpy (kcal/mol)
C=CC1CCN(C([NH-])=O)CC1  N     358.2

**C#CCCC(C)C(F)(F)F**

ion formed            atom  deprotonation enthalpy (kcal/mol)
[C-]#CCCC(C)C(F)(F)F  C     373.0

**CCC=CC(=O)CS**

ion formed        atom  deprotonation enthalpy (kcal/mol)
CCC=CC(=O)C[S-]   S     343.5
CCC=CC(=O)[CH-]S  C     352.0